Distorted molecules, calculated forces (kcal/mol/Å, ±0.2) and positions (Å). Atoms in the order of the SMILES, hydrogens last

**C=C(CO/C=C/CO)c1ccc(C#N)cc1**

Energy above the relaxed shape: 56.3 kcal/mol

Forces:
C1 -28.4 -110.4 -84.4
C2 14.5 -3.5 17.2
C3 84.0 -17.8 56.4
O4 -38.7 22.0 36.5
C5 84.3 -3.9 -133.7
C6 16.5 0.7 -43.8
C7 15.3 -17.6 51.2
O8 62.4 33.4 40.5
C9 -97.3 70.8 -38.9
C10 92.4 -94.5 -1.3
C11 -61.8 39.9 -26.7
C12 44.3 28.0 56.7
C13 -45.6 -80.5 -119.2
N14 34.1 57.8 87.5
C15 48.0 -17.7 90.0
C16 17.8 -11.4 -3.4
H17 11.5 57.1 81.8
H18 2.2 62.2 -7.9
H19 -11.0 -3.5 -36.1
H20 -44.3 10.4 -18.1
H21 -28.6 -12.1 55.1
H22 -63.3 -22.3 85.3
H23 -31.4 6.2 -7.2
H24 28.7 10.7 -51.3
H25 -65.4 -0.3 -28.5
H26 -29.1 8.6 -19.6
H27 18.3 -20.2 3.7
H28 -39.7 15.1 -43.8
H29 10.2 -6.9 1.7

Positions:
C1 0.794 -1.379 2.492
C2 0.288 -0.899 1.329
C3 -0.079 0.554 1.206
O4 0.754 1.087 0.161
C5 0.510 2.426 0.039
C6 -0.291 3.299 0.573
C7 -0.430 4.680 0.121
O8 0.018 5.485 1.173
C9 0.172 -1.726 0.137
C10 0.801 -2.868 -0.034
C11 0.661 -3.695 -1.160
C12 -0.322 -3.349 -2.172
C13 -0.493 -4.173 -3.272
N14 -0.812 -4.832 -4.237
C15 -1.017 -2.119 -2.070
C16 -0.819 -1.359 -0.890
H17 0.849 -0.788 3.280
H18 0.894 -2.546 2.647
H19 0.226 0.991 2.230
H20 -1.097 0.716 1.100
H21 1.117 2.752 -0.948
H22 -0.830 2.990 1.335
H23 -1.435 4.958 0.002
H24 0.092 4.838 -0.749
H25 1.002 5.342 1.448
H26 1.629 -3.166 0.686
H27 1.163 -4.605 -1.309
H28 -1.801 -1.885 -2.675
H29 -1.448 -0.470 -0.775

**COC[C@](O)(C#N)C[Si](C)(C)C**

Energy above the relaxed shape: 52.2 kcal/mol

Forces:
C1 -110.8 -9.1 -95.1
O2 7.9 7.1 22.1
C3 81.2 -82.6 -96.5
C4 55.2 -0.6 102.8
O5 -79.7 -9.8 15.0
C6 3.8 32.9 -0.6
N7 1.4 -0.9 3.0
C8 24.9 -30.9 -11.1
Si9 -75.0 44.7 -63.6
C10 53.1 -70.4 125.5
C11 31.3 52.5 75.2
C12 61.1 -34.7 49.8
H13 1.9 33.4 9.4
H14 36.2 -51.5 52.5
H15 62.2 17.9 14.2
H16 -39.5 7.2 6.5
H17 -4.2 48.2 5.9
H18 -14.4 13.3 -22.3
H19 1.3 13.8 8.7
H20 -12.4 3.0 -10.5
H21 -51.0 45.1 -55.0
H22 23.4 9.7 -52.3
H23 -19.0 -1.5 -8.3
H24 -13.4 12.6 -9.5
H25 -1.8 -7.4 -36.7
H26 3.6 -52.3 -13.1
H27 -17.5 -9.3 -9.8
H28 -1.7 -3.1 -15.5
H29 -8.2 22.8 8.9

Positions:
C1 0.665 0.787 -4.375
O2 0.088 0.972 -3.139
C3 0.640 0.135 -2.155
C4 0.107 0.456 -0.891
O5 -1.212 0.445 -0.876
C6 0.658 1.754 -0.490
N7 1.088 2.799 -0.248
C8 0.596 -0.520 0.221
Si9 -0.237 -0.550 1.922
C10 -0.579 1.262 2.397
C11 -1.945 -1.434 1.658
C12 0.723 -1.443 3.092
H13 0.429 -0.280 -4.755
H14 0.102 1.581 -5.174
H15 1.675 0.868 -4.532
H16 1.801 0.172 -2.190
H17 0.461 -1.016 -2.391
H18 -1.512 0.904 -1.640
H19 0.494 -1.547 -0.219
H20 1.686 -0.401 0.425
H21 -1.220 1.752 1.810
H22 -1.095 1.151 3.485
H23 0.385 1.785 2.597
H24 -2.590 -0.917 0.995
H25 -2.319 -1.424 2.742
H26 -1.765 -2.392 1.326
H27 1.707 -0.939 3.310
H28 0.271 -1.504 4.104
H29 0.980 -2.486 2.749

**NCS(=O)(=O)O**

Energy above the relaxed shape: 61.6 kcal/mol

Forces:
N1 3.1 -28.4 19.8
C2 -22.1 -71.0 -128.4
S3 253.0 240.3 33.4
O4 -284.2 -160.1 -174.8
O5 75.7 -72.7 133.0
O6 -9.6 -22.8 7.7
H7 17.8 11.1 17.6
H8 -18.5 41.3 -14.5
H9 41.2 -16.0 69.7
H10 -32.6 59.6 39.9
H11 -23.8 18.7 -3.5

Positions:
N1 1.588 0.681 -0.330
C2 0.423 -0.052 -0.660
S3 -0.763 -0.654 0.562
O4 -1.646 -1.267 -0.131
O5 -0.009 -1.279 1.479
O6 -1.187 0.773 1.150
H7 1.227 1.497 0.128
H8 2.145 0.025 0.291
H9 -0.241 0.385 -1.660
H10 0.846 -1.117 -1.218
H11 -2.050 0.885 0.776